## Conformers, calculated (gas phase, atoms numbered as in the SMILES, hydrogens last, from a machine-learned potential, ±0.4 kJ/mol)

### CN(C)[C@@H]1C[C@H](O)c2ccncc2[C@H](Oc2cscc2Br)C1

conformer	shape	ΔE (kJ/mol)
1	C1-N2-C4-C5 74°; C5-C6-O7-H33 54°; C13-C14-O15-C16 76°; C14-O15-C16-C17 -5°	0.00
2	C1-N2-C4-C5 55°; C5-C6-O7-H33 176°; C13-C14-O15-C16 77°; C14-O15-C16-C17 -6°	1.31
3	C1-N2-C4-C5 74°; C5-C6-O7-H33 176°; C13-C14-O15-C16 162°; C14-O15-C16-C17 -2°	1.78
4	C1-N2-C4-C5 57°; C5-C6-O7-H33 57°; C13-C14-O15-C16 160°; C14-O15-C16-C17 4°	4.49
5	C1-N2-C4-C5 74°; C5-C6-O7-H33 54°; C13-C14-O15-C16 92°; C14-O15-C16-C17 -106°	5.42

### C=Cc1cccc(C(N)=O)c1-c1ccccc1

conformer	shape	ΔE (kJ/mol)
1	C1-C2-C3-C4 33°; C6-C7-C8-N9 -134°; C7-C8-N9-H24 -19°; C7-C11-C12-C13 61°	0.00
2	C1-C2-C3-C4 22°; C6-C7-C8-N9 142°; C7-C8-N9-H24 174°; C7-C11-C12-C13 107°	3.31
3	C1-C2-C3-C4 29°; C6-C7-C8-N9 172°; C7-C8-N9-H24 1°; C7-C11-C12-C13 91°	4.95
4	C1-C2-C3-C4 28°; C6-C7-C8-N9 49°; C7-C8-N9-H24 18°; C7-C11-C12-C13 -115°	8.36

### FC(F)(F)c1ccc([C@@H](Br)C[C@H]2CO2)cc1

conformer	shape	ΔE (kJ/mol)
1	F1-C2-C5-C6 -134°; C7-C8-C9-Br10 -61°; C8-C9-C11-C12 171°; C9-C11-C12-C13 -137°	0.00
2	F1-C2-C5-C6 140°; C7-C8-C9-Br10 117°; C8-C9-C11-C12 174°; C9-C11-C12-C13 103°	3.74
3	F1-C2-C5-C6 26°; C7-C8-C9-Br10 116°; C8-C9-C11-C12 60°; C9-C11-C12-C13 91°	4.40
4	F1-C2-C5-C6 -29°; C7-C8-C9-Br10 138°; C8-C9-C11-C12 -60°; C9-C11-C12-C13 95°	6.09
5	F1-C2-C5-C6 90°; C7-C8-C9-Br10 116°; C8-C9-C11-C12 68°; C9-C11-C12-C13 -52°	6.88

### N/C=C/Oc1ccccc1

conformer	shape	ΔE (kJ/mol)
1	H11-N1-C2-C3 142°; C2-C3-O4-C5 -129°; C3-O4-C5-C6 17°	0.00
2	H11-N1-C2-C3 -136°; C2-C3-O4-C5 2°; C3-O4-C5-C6 81°	9.35
3	H11-N1-C2-C3 13°; C2-C3-O4-C5 -21°; C3-O4-C5-C6 126°	9.92

### O=S(=O)(N[C@@H]1CCCCCO1)c1ccccn1

conformer	shape	ΔE (kJ/mol)
1	O1-S2-N4-C5 40°; S2-N4-C5-C6 -170°; O1-S2-C12-C13 14°	0.00
2	O1-S2-N4-C5 54°; S2-N4-C5-C6 -52°; O1-S2-C12-C13 122°	5.37
3	O1-S2-N4-C5 159°; S2-N4-C5-C6 175°; O1-S2-C12-C13 118°	6.58

### C#CCC/C(O)=C/OC(F)(F)F

conformer	shape	ΔE (kJ/mol)
1	C2-C3-C4-C5 64°; C3-C4-C5-O6 62°; C4-C5-O6-H18 -179°; C5-C7-O8-C9 -126°; C7-O8-C9-F10 -179°	0.00
2	C2-C3-C4-C5 180°; C3-C4-C5-O6 61°; C4-C5-O6-H18 -180°; C5-C7-O8-C9 -127°; C7-O8-C9-F10 -58°	0.55
3	C2-C3-C4-C5 67°; C3-C4-C5-O6 179°; C4-C5-O6-H18 -180°; C5-C7-O8-C9 128°; C7-O8-C9-F10 -62°	4.39
4	C2-C3-C4-C5 -180°; C3-C4-C5-O6 -180°; C4-C5-O6-H18 180°; C5-C7-O8-C9 180°; C7-O8-C9-F10 60°	7.05
5	C2-C3-C4-C5 -74°; C3-C4-C5-O6 69°; C4-C5-O6-H18 -179°; C5-C7-O8-C9 -125°; C7-O8-C9-F10 62°	10.03